Computed heats of reaction (isolated molecules, 298.15 K, machine-learned potential, ±0.8 kcal/mol)

reaction	ΔH (kcal/mol)
CC(C)(Cl)C(N)(O)Cc1ccccc1 → C=C(C)C(N)(O)Cc1ccccc1 + Cl	16.7
CC(CO)C(N)(O)Cc1ccccc1 → C=C(C)C(N)(O)Cc1ccccc1 + O	8.1
CC(CCl)C(N)(O)Cc1ccccc1 → C=C(C)C(N)(O)Cc1ccccc1 + Cl	13.5
CC1(C(N)(O)Cc2ccccc2)CC=CCC1 → C=C(C)C(N)(O)Cc1ccccc1 + C=CC=C	36.0
C=C(C)C(N)(O)Cc1ccccc1[N+](=O)[O-] + O → C=C(C)C(N)(O)Cc1ccccc1 + O[N+](=O)[O-]	28.7
CC(C)(O)C(N)(O)Cc1ccccc1 → C=C(C)C(N)(O)Cc1ccccc1 + O	15.8
C=C(C)C(N)(O)C(Cl)c1ccccc1 + Cl → C=C(C)C(N)(O)Cc1ccccc1 + ClCl	29.5
CC(C)(Br)C(N)(O)Cc1ccccc1 → C=C(C)C(N)(O)Cc1ccccc1 + Br	19.2
CN(C)c1ccc(CO)c([N+](=O)[O-])c1 + O → CN(C)c1ccc(CO)cc1 + O[N+](=O)[O-]	31.1
CN(CCl)c1ccc(CO)cc1 + Cl → CN(C)c1ccc(CO)cc1 + ClCl	33.2
CN(C)c1ccc(C=O)cc1 + [H][H] → CN(C)c1ccc(CO)cc1	-11.6
CN(C)c1ccc(CO)cc1[N+](=O)[O-] + O → CN(C)c1ccc(CO)cc1 + O[N+](=O)[O-]	24.3
CO + Cc1ccc(N(C)C)cc1 → CN(C)c1ccc(CO)cc1 + C	-5.4
CN(C)c1ccc(CO)c(Cl)c1 + Cl → CN(C)c1ccc(CO)cc1 + ClCl	30.5
CN(C)c1ccc(C(O)Cl)cc1 + Cl → CN(C)c1ccc(CO)cc1 + ClCl	33.5
CN(C)c1ccc(CO)cc1Cl + Cl → CN(C)c1ccc(CO)cc1 + ClCl	27.4